Computed isomers of C5H7ClO2 (isolated molecules, 298.15 K, from a machine-learned potential, ±0.008 eV):

isomer,ΔH relative to the lowest isomer listed (eV)
C[C@@H](O)/C=C/C(=O)Cl,0.000
C[C@@H](O)/C=C\C(=O)Cl,0.064